Reaction enthalpies from bond strengths (computed, isolated molecules, 298.15 K, bond dissociation enthalpies in kcal/mol, from a machine-learned potential, ±0.5 kcal/mol)

c1cc2ccoc2nn1 + ClCl (chlorine) → Cl (hydrogen chloride) + Clc1cc2ccoc2nn1; broken H-C in c1cc2ccoc2nn1 109.9, Cl-Cl in ClCl (chlorine) 57.8; formed H-Cl in Cl (hydrogen chloride) 103.0, C-Cl in Clc1cc2ccoc2nn1 93.0; ΔH 167.7 - 196.0 = -28.3 kcal/mol